Computed geometry (gas phase, Å, at the energy minimum):

21
C7H11NO2
H 1.059 4.559 1.110
C -1.964 -4.003 -0.803
H -1.531 -1.541 -1.258
C 1.644 3.689 0.814
H -2.624 -3.472 -1.485
H 0.297 3.051 -0.809
H -2.551 -4.636 -0.145
C 0.796 2.700 0.088
H 1.171 1.089 1.373
O 2.685 4.208 -0.008
N -1.033 -1.789 -0.421
C -0.266 -0.822 0.214
H 3.182 3.461 -0.347
O -0.550 -3.449 1.045
C 0.656 1.424 0.477
H -0.680 0.764 -1.108
C -0.153 0.444 -0.214
H 0.235 -1.188 1.099
H -1.300 -4.642 -1.383
C -1.124 -3.080 0.041
H 2.051 3.234 1.721

Structure: CC(=O)N/C=C/C=C/CO